**Reaction enthalpies from bond strengths, computed (gas phase, 298.15 K, bond dissociation enthalpies in kJ/mol, machine-learned potential, ±2 kJ/mol)**

CC1(C#N)NCCC1N + hydrogen ([H][H]) → CC1NCCC1N + hydrogen cyanide (C#N)
Broken: C-C in CC1(C#N)NCCC1N 473, H-H in hydrogen ([H][H]) 435
Formed: C-H in CC1NCCC1N 377, C-H in hydrogen cyanide (C#N) 528
ΔH = 908 - 905 = 3 kJ/mol